# Computed electron affinities of radicals (isolated molecules, 298.15 K, ±0.5 kcal/mol)

radical,anion,electron affinity (kcal/mol)
CC(=O)C=C([O])C(=O)O,CC(=O)C=C([O-])C(=O)O,84.4
CC(=O)C=C(O)C([O])=O,CC(=O)C=C(O)C(=O)[O-],99.9